# Heats of reaction, computed (gas phase, 298.15 K, from a machine-learned potential, ±0.6 kcal/mol)

reaction: type | heat of reaction (kcal/mol) | ΔG (kcal/mol)
C#Cc1ccc(CO)s1 + nitric acid, O[N+](=O)[O-] → C#Cc1cc([N+](=O)[O-])c(CO)s1 + water, O: nitration of the aromatic ring with nitric acid | -29.4 | -27.2
COCC1COCO1 + chlorine, ClCl → COCC1(Cl)COCO1 + hydrogen chloride, Cl: chlorination of a saturated carbon | -33.1 | -32.3
N#CCCC(N)C(N)=O + methane, C → CC(N)C(N)=O + CCC#N: exchange of groups with methane | 3.4 | 0.6
CC(=O)NC(C)CO + chlorine, ClCl → CC(=O)NC(C)C(O)Cl + hydrogen chloride, Cl: chlorination of a saturated carbon | -36.2 | -35.1